Reaction enthalpies from bond strengths (computed, isolated molecules, 298.15 K, bond dissociation enthalpies in kcal/mol, machine-learned potential, ±0.6 kcal/mol)

O=[N+]([O-])c1ccc(CC(O)(O)Br)cc1 + CCl (chloromethane) -> CCC(O)(O)Br + O=[N+]([O-])c1ccc(Cl)cc1; broken C-C in O=[N+]([O-])c1ccc(CC(O)(O)Br)cc1 104.6, C-Cl in CCl (chloromethane) 83.6; formed C-C in CCC(O)(O)Br 90.6, C-Cl in O=[N+]([O-])c1ccc(Cl)cc1 96.7; ΔH 188.2 - 187.3 = 0.9 kcal/mol